Conformers of C=CC[C@H]1CSC[C@@H](OC(F)(F)F)[C@H]1[C@@H](CCC1CC1)NC(C)=O, calculated (gas phase, atoms numbered as in the SMILES, hydrogens last, machine-learned potential, ±0.4 kJ/mol):

conformer,shape,energy above the lowest (kJ/mol)
1,C1-C2-C3-C4 -15°; C2-C3-C4-C5 169°; C7-C8-O9-C10 -114°; C8-O9-C10-F11 60°; C8-C14-C15-C16 -128°; C3 on C4 equatorial; O9 on C8 equatorial; C15 on C14 axial,0.00
2,C1-C2-C3-C4 124°; C2-C3-C4-C5 -25°; C7-C8-O9-C10 -122°; C8-O9-C10-F11 -59°; C8-C14-C15-C16 -98°; C3 on C4 equatorial; O9 on C8 equatorial; C15 on C14 axial,0.64
3,C1-C2-C3-C4 -121°; C2-C3-C4-C5 64°; C7-C8-O9-C10 -80°; C8-O9-C10-F11 -174°; C8-C14-C15-C16 -54°; hydrogen bond N21-H···O9 2.12 Å,5.26
4,C1-C2-C3-C4 163°; C2-C3-C4-C5 147°; C7-C8-O9-C10 -90°; C8-O9-C10-F11 -180°; C8-C14-C15-C16 -60°; C3 on C4 axial; O9 on C8 axial; C15 on C14 equatorial; hydrogen bond N21-H···O9 2.16 Å,9.15